A distorted molecule, calculated positions (Å) and forces (eV/Å, ±0.009). Atoms in the order of the SMILES, hydrogens last

CN(/C=C/c1ccc(F)cc1)CCO

Energy above the relaxed shape: 0.34 eV

atom  x (Å)  y (Å)  z (Å)  Fx (eV/Å)  Fy (eV/Å)  Fz (eV/Å)
C1    1.83   1.94   -0.34  0.58       0.04       1.05
N2    1.68   0.63   0.33   0.68       0.75       0.13
C3    0.47   -0.02  0.15   1.49       -0.61      0.40
C4    -0.60  0.47   -0.47  -0.85      -1.81      0.84
C5    -1.86  -0.29  -0.52  0.18       2.07       -1.54
C6    -2.20  -1.30  0.35   1.04       -0.39      1.00
C7    -3.39  -1.95  0.21   -1.76      -1.93      1.18
C8    -4.29  -1.59  -0.77  -0.27      0.01       -0.43
F9    -5.47  -2.25  -0.88  0.70       0.39       0.11
C10   -3.99  -0.56  -1.65  -0.61      0.24       -0.50
C11   -2.78  0.11   -1.53  -0.02      -1.18      1.01
C12   2.92   -0.18  0.36   -0.87      0.95       -0.17
C13   3.90   0.36   1.36   -0.97      0.73       1.34
O14   3.28   0.41   2.66   1.29       -0.62      -0.15
H15   1.04   2.61   -0.02  -0.10      -0.05      0.04
H16   2.80   2.43   -0.10  -0.56      -0.59      0.15
H17   1.80   1.84   -1.40  -0.19      -0.17      -1.03
H18   0.50   -1.02  0.59   -0.24      0.31       -0.18
H19   -0.56  1.40   -0.92  -0.08      1.49       -0.84
H20   -1.51  -1.57  1.16   -0.47      0.13       -0.48
H21   -3.70  -2.76  0.92   0.48       0.94       -0.83
H22   -4.72  -0.26  -2.43  0.38       -0.24      0.48
H23   -2.54  0.91   -2.19  0.18       0.40       -0.32
H24   2.65   -1.18  0.67   -0.06      -0.38      -0.22
H25   3.37   -0.14  -0.63  0.21       -0.49      -0.41
H26   4.26   1.36   1.13   0.08       0.03       -0.34
H27   4.73   -0.31  1.45   0.61       -0.42      0.03
H28   2.43   0.80   2.55   -0.86      0.40       -0.30